**Bond dissociation enthalpies (computed, gas phase, 298.15 K, ±0.6 kcal/mol)**

**COC(=O)C1CCN(C=O)C(=O)C1**

bond: radicals formed | bond dissociation enthalpy (kcal/mol)
C-O: methyl radical, [CH3] + [O]C(=O)C1CCN(C=O)C(=O)C1 | 89.2
C-H: COC(=O)[C]1CCN(C=O)C(=O)C1 + hydrogen atom, [H] | 90.3
C-C: CO[C]=O + O=CN1CC[CH]CC1=O | 90.8
C-H: COC(=O)C1[CH]C(=O)N(C=O)CC1 + hydrogen atom, [H] | 93.2
C-H: COC(=O)C1C[CH]N(C=O)C(=O)C1 + hydrogen atom, [H] | 93.6
C-H: COC(=O)C1CCN([C]=O)C(=O)C1 + hydrogen atom, [H] | 97.3
C-N: COC(=O)C1CC[N]C(=O)C1 + formyl radical, [CH]=O | 99.6
C-H: [CH2]OC(=O)C1CCN(C=O)C(=O)C1 + hydrogen atom, [H] | 99.8
C-H: COC(=O)C1[CH]CN(C=O)C(=O)C1 + hydrogen atom, [H] | 100.4
C-O: methoxy radical, C[O] + O=[C]C1CCN(C=O)C(=O)C1 | 101.3

**NC1CCN(C(F)(F)F)CC1**

C-N: amino radical, [NH2] + FC(F)(F)N1CC[CH]CC1 | 86.9
C-H: N[C]1CCN(C(F)(F)F)CC1 + hydrogen atom, [H] | 91.2
C-H: NC1C[CH]N(C(F)(F)F)CC1 + hydrogen atom, [H] | 95.1
C-N: NC1CC[N]CC1 + F[C](F)F | 97.8
N-H: [NH]C1CCN(C(F)(F)F)CC1 + hydrogen atom, [H] | 101.0
C-H: NC1[CH]CN(C(F)(F)F)CC1 + hydrogen atom, [H] | 101.2
C-F: NC1CCN([C](F)F)CC1 + fluorine atom, [F] | 125.1

**CC(=O)COCOCOC(F)(F)F**

C-O: [CH2]C(C)=O + [O]COCOC(F)(F)F | 77.4
C-C: acetyl radical, C[C]=O + [CH2]OCOCOC(F)(F)F | 80.1
C-C: methyl radical, [CH3] + O=[C]COCOCOC(F)(F)F | 84.7
C-H: CC(=O)[CH]OCOCOC(F)(F)F + hydrogen atom, [H] | 85.9
C-O: CC(=O)COC[O] + [CH2]OC(F)(F)F | 88.3
C-O: [CH2]OCC(C)=O + [O]COC(F)(F)F | 88.5
C-O: CC(=O)C[O] + [CH2]OCOC(F)(F)F | 88.9
C-H: [CH2]C(=O)COCOCOC(F)(F)F + hydrogen atom, [H] | 95.6
C-H: CC(=O)CO[CH]OCOC(F)(F)F + hydrogen atom, [H] | 98.6
C-O: [CH2]OCOCC(C)=O + [O]C(F)(F)F | 99.5
C-H: CC(=O)COCO[CH]OC(F)(F)F + hydrogen atom, [H] | 100.3
C-O: CC(=O)COCOC[O] + F[C](F)F | 100.5
C-F: CC(=O)COCOCO[C](F)F + fluorine atom, [F] | 127.7

**CCOc1cccc(C2CC2)c1**

C-O: ethyl radical, [CH2]C + [O]c1cccc(C2CC2)c1 | 67.0
C-C: methyl radical, [CH3] + [CH2]Oc1cccc(C2CC2)c1 | 88.6
C-H: C[CH]Oc1cccc(C2CC2)c1 + hydrogen atom, [H] | 95.9
C-H: CCOc1cccc([C]2CC2)c1 + hydrogen atom, [H] | 97.5
C-O: CC[O] + [c]1cccc(C2CC2)c1 | 101.9
C-H: [CH2]COc1cccc(C2CC2)c1 + hydrogen atom, [H] | 102.8
C-H: CCOc1cccc(C2[CH]C2)c1 + hydrogen atom, [H] | 108.8
C-H: CCOc1[c]c(C2CC2)ccc1 + hydrogen atom, [H] | 112.0
C-H: CCOc1c[c]cc(C2CC2)c1 + hydrogen atom, [H] | 112.2
C-C: CCOc1c[c]ccc1 + [CH]1CC1 | 112.3
C-H: CCOc1[c]ccc(C2CC2)c1 + hydrogen atom, [H] | 112.9
C-H: CCOc1cc[c]c(C2CC2)c1 + hydrogen atom, [H] | 113.2